## Geometry of CC(C)(C)[C@H]1CSC[C@H]1F, C8H15FS (computed, isolated molecules, Å, at the energy minimum)

25
CC(C)(C)[C@H]1CSC[C@H]1F C8H15FS
C -1.3186 0.4952 2.5540
H 2.3353 -0.1596 0.5266
H 0.8470 -2.1143 -0.1596
H -1.1927 1.5351 2.8489
H 1.9921 1.4725 -0.0686
C -0.4435 0.3670 0.2674
C -1.8579 -0.1632 0.0423
H -0.2988 -1.9010 -1.4859
H 1.4274 -1.7578 -1.7904
H 0.7917 0.4779 2.0713
F -0.0058 -1.3467 1.8745
H 0.2648 1.7638 -1.9582
C 1.9907 0.4133 -0.3343
H 2.7129 0.2692 -1.1385
C -0.1391 0.0346 1.7199
C 0.2654 0.6813 -2.0976
H -0.7133 0.3855 -2.4759
C 0.6414 -1.5464 -1.0635
H -1.8605 -1.2470 -0.0457
S -2.8078 0.3305 1.5118
H -2.3324 0.2712 -0.8338
H 1.0038 0.4398 -2.8630
H -1.4059 -0.1222 3.4441
H -0.5010 1.4625 0.2463
C 0.6046 -0.0415 -0.7920

Rotational constants (GHz): 1.849, 0.824, 0.712